Conformers, computed (isolated molecules, atoms numbered as in the SMILES, hydrogens last, ±0.1 kcal/mol)

NCc1ccccc1F

conformer,shape,relative energy (kcal/mol)
1,H10-N1-C2-C3 62°; N1-C2-C3-C4 108°,0.00
2,H10-N1-C2-C3 -173°; N1-C2-C3-C4 14°,0.59
3,H10-N1-C2-C3 179°; N1-C2-C3-C4 99°,1.59

NCc1ccccc1[N+](=O)[O-]

conformer,shape,relative energy (kcal/mol)
1,H12-N1-C2-C3 63°; N1-C2-C3-C4 93°; C7-C8-N9-O10 30°,0.00
2,H12-N1-C2-C3 -172°; N1-C2-C3-C4 87°; C7-C8-N9-O10 35°,0.38
3,H12-N1-C2-C3 -73°; N1-C2-C3-C4 120°; C7-C8-N9-O10 -42°,1.20
4,H12-N1-C2-C3 -164°; N1-C2-C3-C4 -6°; C7-C8-N9-O10 18°,1.30
5,H12-N1-C2-C3 55°; N1-C2-C3-C4 12°; C7-C8-N9-O10 -28°,1.60